## Enthalpies of isomers of C9H10O2S (computed, isolated molecules, 298.15 K, ±2 kJ/mol)

isomer: ΔH relative to the lowest isomer listed (kJ/mol)
CC(=O)O/C(C)=C\c1cccs1: 0.0
CC(=O)O/C=C(/C)c1cccs1: 3.3
O/C(=C\[C@@H]1CO1)Cc1cccs1: 154.6